# Reaction enthalpies from bond strengths, calculated (isolated molecules, 298.15 K, bond dissociation enthalpies in kcal/mol, ±0.5 kcal/mol)

COCCNOC(C)=O + chlorine, ClCl → COCC(Cl)NOC(C)=O + hydrogen chloride, Cl: ΔH -30.6 kcal/mol
  broken: C-H in COCCNOC(C)=O 96.2, Cl-Cl in chlorine, ClCl 57.8
  formed: C-Cl in COCC(Cl)NOC(C)=O 81.6, H-Cl in hydrogen chloride, Cl 103.0

CC(C)CO + ammonia, N → NCO + propane, CCC: ΔH 5.7 kcal/mol
  broken: C-C in CC(C)CO 85.0, N-H in ammonia, N 107.2
  formed: C-N in NCO 88.1, C-H in propane, CCC 98.4